Bonds broken and formed (calculated, gas phase, 298.15 K, bond dissociation enthalpies in kJ/mol, from a machine-learned potential, ±2 kJ/mol)

CS(=O)(=O)CC#CCCN + methane (C) → CCCN + C#CCS(C)(=O)=O: ΔH 43.2 kJ/mol
  broken: C-C in CS(=O)(=O)CC#CCCN 541.5, C-H in methane (C) 438.0
  formed: C-C in CCCN 375.2, C-H in C#CCS(C)(=O)=O 561.1